A distorted molecule, calculated forces (eV/Å, ±0.009) and positions (Å). Atoms in the order of the SMILES, hydrogens last

**O=C(CBr)[C@@H](O)Cl**

Energy above the relaxed shape: 0.983 eV

Forces:
O1 -3.485 1.524 -3.311
C2 3.530 -4.331 1.386
C3 1.227 0.474 -1.391
Br4 -0.852 -0.116 0.246
C5 2.694 0.078 2.643
O6 -0.914 0.762 -0.548
Cl7 -0.066 0.396 -0.199
H8 0.390 -1.081 2.358
H9 -0.843 2.679 0.090
H10 -1.436 0.123 -0.314
H11 -0.243 -0.510 -0.961

Positions:
O1 1.256 -0.419 1.277
C2 0.396 -0.188 0.353
C3 0.135 -1.348 -0.725
Br4 -1.651 -1.989 -0.502
C5 -0.347 1.100 0.173
O6 -0.227 1.794 1.376
Cl7 0.506 1.845 -1.212
H8 0.125 -0.880 -1.816
H9 0.773 -2.341 -0.659
H10 -1.348 0.940 -0.084
H11 0.581 1.618 1.892

Bond to hydrogen, length, relaxed length, force on H away from its neighbour:
C3–H8 1.187 1.084 -2.596
C3–H9 1.182 1.082 -2.700
C5–H10 1.046 1.083 1.433
O6–H11 0.975 0.969 -0.618